Proton affinities of CC(C)(C)C1CCCC1CN (calculated, isolated molecules, 298.15 K, machine-learned potential, ±0.02 eV)

ion formed: atom | proton affinity (eV)
- CC(C)(C)C1CCCC1C[NH3+]: N | 9.728